## Computed bond dissociation enthalpies (gas phase, 298.15 K, ±0.7 kcal/mol)

### O=C(CC(CC1CCCCC1)c1nccnn1)C1CCCNCC1

bond: radicals formed; bond dissociation enthalpy (kcal/mol)
- C-H: O=C(CC(CC1CCCCC1)c1nc[c]nn1)C1CCCNCC1 + hydrogen atom ([H]); 109.2
- C-H: O=C(CC(CC1CCCCC1)c1n[c]cnn1)C1CCCNCC1 + hydrogen atom ([H]); 104.5
- C-C: O=C(C[CH]CC1CCCCC1)C1CCCNCC1 + [c]1nccnn1; 102.8
- C-H: O=C(CC(CC1CC[CH]CC1)c1nccnn1)C1CCCNCC1 + hydrogen atom ([H]); 99.1
- C-H: O=C(CC(CC1C[CH]CCC1)c1nccnn1)C1CCCNCC1 + hydrogen atom ([H]); 98.9
- C-H: O=C(CC(CC1[CH]CCCC1)c1nccnn1)C1CCCNCC1 + hydrogen atom ([H]); 98.4
- C-H: O=C(CC([CH]C1CCCCC1)c1nccnn1)C1CCCNCC1 + hydrogen atom ([H]); 98.3
- C-H: O=C(CC(CC1CCCCC1)c1nccnn1)C1[CH]CNCCC1 + hydrogen atom ([H]); 97.2
- C-H: O=C(CC(C[C]1CCCCC1)c1nccnn1)C1CCCNCC1 + hydrogen atom ([H]); 97.1
- C-H: O=C(CC(CC1CCCCC1)c1nccnn1)C1[CH]CCNCC1 + hydrogen atom ([H]); 96.8
- C-H: O=C(CC(CC1CCCCC1)c1nccnn1)C1C[CH]CNCC1 + hydrogen atom ([H]); 95.3
- N-H: O=C(CC(CC1CCCCC1)c1nccnn1)C1CCC[N]CC1 + hydrogen atom ([H]); 94.2
- C-H: O=C(CC(CC1CCCCC1)c1nccnn1)C1C[CH]NCCC1 + hydrogen atom ([H]); 93.0
- C-H: O=C([CH]C(CC1CCCCC1)c1nccnn1)C1CCCNCC1 + hydrogen atom ([H]); 92.2
- C-H: O=C(CC(CC1CCCCC1)c1nccnn1)C1CC[CH]NCC1 + hydrogen atom ([H]); 91.8
- C-C: [CH2]C(CC(=O)C1CCCNCC1)c1nccnn1 + [CH]1CCCCC1; 88.6
- C-H: O=C(CC(CC1CCCCC1)c1nccnn1)[C]1CCCNCC1 + hydrogen atom ([H]); 85.7
- C-H: O=C(C[C](CC1CCCCC1)c1nccnn1)C1CCCNCC1 + hydrogen atom ([H]); 84.9
- C-C: O=[C]C1CCCNCC1 + [CH2]C(CC1CCCCC1)c1nccnn1; 83.0
- C-C: O=[C]CC(CC1CCCCC1)c1nccnn1 + [CH]1CCCNCC1; 80.6
- C-C: O=C(C[CH]c1nccnn1)C1CCCNCC1 + [CH2]C1CCCCC1; 78.9
- C-C: [CH2]C(=O)C1CCCNCC1 + [CH](CC1CCCCC1)c1nccnn1; 72.3

### O=C(CC(F)(F)F)Nc1cncc(Br)c1

- C-F: O=C(C[C](F)F)Nc1cncc(Br)c1 + fluorine atom ([F]); 126.3
- C-H: O=C(CC(F)(F)F)Nc1[c]c(Br)cnc1 + hydrogen atom ([H]); 114.1
- C-N: [NH]C(=O)CC(F)(F)F + Brc1c[c]cnc1; 111.1
- C-H: O=C(CC(F)(F)F)Nc1cn[c]c(Br)c1 + hydrogen atom ([H]); 109.8
- C-H: O=C(CC(F)(F)F)Nc1[c]ncc(Br)c1 + hydrogen atom ([H]); 106.9
- C-H: O=C([CH]C(F)(F)F)Nc1cncc(Br)c1 + hydrogen atom ([H]); 99.9
- N-H: O=C(CC(F)(F)F)[N]c1cncc(Br)c1 + hydrogen atom ([H]); 98.0
- C-C: [CH2]C(=O)Nc1cncc(Br)c1 + F[C](F)F; 93.8
- C-C: O=[C]Nc1cncc(Br)c1 + [CH2]C(F)(F)F; 88.0
- C-N: O=[C]CC(F)(F)F + [NH]c1cncc(Br)c1; 85.1
- C-Br: O=C(CC(F)(F)F)Nc1c[c]cnc1 + bromine atom ([Br]); 81.5